House of single atoms of C, H and S, C8H4S4, calculated:

Start (Å):
S -2.85 0.03 0.05
C -1.49 0.02 0.06
C -0.18 -0.07 0.07
H 1.20 -0.04 0.03
H 2.56 -0.00 0.01
C 2.87 1.00 0.07
S 2.72 2.34 -0.03
H 2.95 3.71 -0.04
H 2.00 4.56 -0.18
C 1.05 5.52 0.05
C 0.17 6.57 0.04
C -0.77 5.91 -0.01
S -1.73 4.96 0.06
S -2.74 3.92 0.05
C -2.79 2.71 -0.01
C -2.94 1.29 0.01

Relaxed: C7H2S3 and CH2S
Energy released: 1015 kcal/mol, ±2%